Bond dissociation enthalpy by substituent (calculated, gas phase, 298.15 K, machine-learned potential, ±2 kJ/mol)

substituent: molecule; product; bond dissociation enthalpy (kJ/mol)
methylsulfonyl: CS(=O)(=O)CC(=O)CC(F)(F)F; CS(=O)(=O)[CH]C(=O)CC(F)(F)F + [H]; 415
cyclopropyl: O=C(CC1CC1)CC(F)(F)F; O=C([CH]C1CC1)CC(F)(F)F + [H]; 363
phenyl: O=C(Cc1ccccc1)CC(F)(F)F; O=C([CH]c1ccccc1)CC(F)(F)F + [H]; 350
hydroxy: O=C(CO)CC(F)(F)F; O=C([CH]O)CC(F)(F)F + [H]; 334
fluoro: O=C(CF)CC(F)(F)F; O=C([CH]F)CC(F)(F)F + [H]; 379
chloro: O=C(CCl)CC(F)(F)F; O=C([CH]Cl)CC(F)(F)F + [H]; 374
carbamoyl: NC(=O)CC(=O)CC(F)(F)F; NC(=O)[CH]C(=O)CC(F)(F)F + [H]; 379
mercapto: O=C(CS)CC(F)(F)F; O=C([CH]S)CC(F)(F)F + [H]; 339
nitro: O=C(C[N+](=O)[O-])CC(F)(F)F; O=C([CH][N+](=O)[O-])CC(F)(F)F + [H]; 400
methylthio: CSCC(=O)CC(F)(F)F; CS[CH]C(=O)CC(F)(F)F + [H]; 355
acetoxy: CC(=O)OCC(=O)CC(F)(F)F; CC(=O)O[CH]C(=O)CC(F)(F)F + [H]; 377
trifluoromethyl: O=C(CC(F)(F)F)CC(F)(F)F; O=C([CH]C(F)(F)F)CC(F)(F)F + [H]; 411
cyano: N#CCC(=O)CC(F)(F)F; N#C[CH]C(=O)CC(F)(F)F + [H]; 375
bromo: O=C(CBr)CC(F)(F)F; O=C([CH]Br)CC(F)(F)F + [H]; 381
dimethylamino: CN(C)CC(=O)CC(F)(F)F; CN(C)[CH]C(=O)CC(F)(F)F + [H]; 319
acetamido: CC(=O)NCC(=O)CC(F)(F)F; CC(=O)N[CH]C(=O)CC(F)(F)F + [H]; 333
carboxy: O=C(O)CC(=O)CC(F)(F)F; O=C(O)[CH]C(=O)CC(F)(F)F + [H]; 391
acetyl: CC(=O)CC(=O)CC(F)(F)F; CC(=O)[CH]C(=O)CC(F)(F)F + [H]; 388
ethyl: CCCC(=O)CC(F)(F)F; CC[CH]C(=O)CC(F)(F)F + [H]; 381
methoxy: COCC(=O)CC(F)(F)F; CO[CH]C(=O)CC(F)(F)F + [H]; 348
ethynyl: C#CCC(=O)CC(F)(F)F; C#C[CH]C(=O)CC(F)(F)F + [H]; 351
H: CC(=O)CC(F)(F)F; [CH2]C(=O)CC(F)(F)F + [H]; 402
isopropyl: CC(C)CC(=O)CC(F)(F)F; CC(C)[CH]C(=O)CC(F)(F)F + [H]; 382
methyl: CCC(=O)CC(F)(F)F; C[CH]C(=O)CC(F)(F)F + [H]; 379
benzyl: O=C(CCc1ccccc1)CC(F)(F)F; O=C([CH]Cc1ccccc1)CC(F)(F)F + [H]; 382
methoxycarbonyl: COC(=O)CC(=O)CC(F)(F)F; COC(=O)[CH]C(=O)CC(F)(F)F + [H]; 391
aminomethyl: NCCC(=O)CC(F)(F)F; NC[CH]C(=O)CC(F)(F)F + [H]; 388
hydroxymethyl: O=C(CCO)CC(F)(F)F; O=C([CH]CO)CC(F)(F)F + [H]; 391
2-furyl: O=C(Cc1ccco1)CC(F)(F)F; O=C([CH]c1ccco1)CC(F)(F)F + [H]; 328
formyl: O=CCC(=O)CC(F)(F)F; O=C[CH]C(=O)CC(F)(F)F + [H]; 381
vinyl: C=CCC(=O)CC(F)(F)F; C=C[CH]C(=O)CC(F)(F)F + [H]; 337
amino: NCC(=O)CC(F)(F)F; N[CH]C(=O)CC(F)(F)F + [H]; 312
tert-butyl: CC(C)(C)CC(=O)CC(F)(F)F; CC(C)(C)[CH]C(=O)CC(F)(F)F + [H]; 383

nitrooxy: CC(CCS(C)(=O)=O)O[N+](=O)[O-]; [CH2]C(CCS(C)(=O)=O)O[N+](=O)[O-] + [H]; 431
aminomethyl: CC(CN)CCS(C)(=O)=O; [CH2]C(CN)CCS(C)(=O)=O + [H]; 426
trifluoromethyl: CC(CCS(C)(=O)=O)C(F)(F)F; [CH2]C(CCS(C)(=O)=O)C(F)(F)F + [H]; 429
diazomethyl: CC(C=[N+]=[N-])CCS(C)(=O)=O; [CH2]C(C=[N+]=[N-])CCS(C)(=O)=O + [H]; 429
cyano: CC(C#N)CCS(C)(=O)=O; [CH2]C(C#N)CCS(C)(=O)=O + [H]; 432
phenyl: CC(CCS(C)(=O)=O)c1ccccc1; [CH2]C(CCS(C)(=O)=O)c1ccccc1 + [H]; 425
methyl: CC(C)CCS(C)(=O)=O; [CH2]C(C)CCS(C)(=O)=O + [H]; 426
ethyl: CCC(C)CCS(C)(=O)=O; [CH2]C(CC)CCS(C)(=O)=O + [H]; 423
carbamoyl: CC(CCS(C)(=O)=O)C(N)=O; [CH2]C(CCS(C)(=O)=O)C(N)=O + [H]; 428
cyclopropyl: CC(CCS(C)(=O)=O)C1CC1; [CH2]C(CCS(C)(=O)=O)C1CC1 + [H]; 428
sulfooxy: CC(CCS(C)(=O)=O)OS(=O)(=O)O; [CH2]C(CCS(C)(=O)=O)OS(=O)(=O)O + [H]; 434
vinyl: C=CC(C)CCS(C)(=O)=O; [CH2]C(C=C)CCS(C)(=O)=O + [H]; 428
nitro: CC(CCS(C)(=O)=O)[N+](=O)[O-]; [CH2]C(CCS(C)(=O)=O)[N+](=O)[O-] + [H]; 432
hydroperoxy: CC(CCS(C)(=O)=O)OO; [CH2]C(CCS(C)(=O)=O)OO + [H]; 427
amino: CC(N)CCS(C)(=O)=O; [CH2]C(N)CCS(C)(=O)=O + [H]; 429
bromo: CC(Br)CCS(C)(=O)=O; [CH2]C(Br)CCS(C)(=O)=O + [H]; 418
acetamido: CC(=O)NC(C)CCS(C)(=O)=O; [CH2]C(CCS(C)(=O)=O)NC(C)=O + [H]; 430
formyl: CC(C=O)CCS(C)(=O)=O; [CH2]C(C=O)CCS(C)(=O)=O + [H]; 426
chloro: CC(Cl)CCS(C)(=O)=O; [CH2]C(Cl)CCS(C)(=O)=O + [H]; 426
methoxy: COC(C)CCS(C)(=O)=O; [CH2]C(CCS(C)(=O)=O)OC + [H]; 428
dimethylamino: CC(CCS(C)(=O)=O)N(C)C; [CH2]C(CCS(C)(=O)=O)N(C)C + [H]; 425
carboxy: CC(CCS(C)(=O)=O)C(=O)O; [CH2]C(CCS(C)(=O)=O)C(=O)O + [H]; 432
isopropyl: CC(C)C(C)CCS(C)(=O)=O; [CH2]C(CCS(C)(=O)=O)C(C)C + [H]; 421
ethynyl: C#CC(C)CCS(C)(=O)=O; C#CC([CH2])CCS(C)(=O)=O + [H]; 431
fluoro: CC(F)CCS(C)(=O)=O; [CH2]C(F)CCS(C)(=O)=O + [H]; 433
H: CCCCS(C)(=O)=O; [CH2]CCCS(C)(=O)=O + [H]; 426
hydroxy: CC(O)CCS(C)(=O)=O; [CH2]C(O)CCS(C)(=O)=O + [H]; 431
benzyl: CC(CCS(C)(=O)=O)Cc1ccccc1; [CH2]C(CCS(C)(=O)=O)Cc1ccccc1 + [H]; 424
mercapto: CC(S)CCS(C)(=O)=O; [CH2]C(S)CCS(C)(=O)=O + [H]; 425
hydroxymethyl: CC(CO)CCS(C)(=O)=O; [CH2]C(CO)CCS(C)(=O)=O + [H]; 423
methylthio: CSC(C)CCS(C)(=O)=O; [CH2]C(CCS(C)(=O)=O)SC + [H]; 422
methoxycarbonyl: COC(=O)C(C)CCS(C)(=O)=O; [CH2]C(CCS(C)(=O)=O)C(=O)OC + [H]; 428
acetyl: CC(=O)C(C)CCS(C)(=O)=O; [CH2]C(CCS(C)(=O)=O)C(C)=O + [H]; 424
methylsulfonyl: CC(CCS(C)(=O)=O)S(C)(=O)=O; [CH2]C(CCS(C)(=O)=O)S(C)(=O)=O + [H]; 425
tert-butyl: CC(CCS(C)(=O)=O)C(C)(C)C; [CH2]C(CCS(C)(=O)=O)C(C)(C)C + [H]; 419
phosphonooxy: CC(CCS(C)(=O)=O)OP(=O)(O)O; [CH2]C(CCS(C)(=O)=O)OP(=O)(O)O + [H]; 434
acetoxy: CC(=O)OC(C)CCS(C)(=O)=O; [CH2]C(CCS(C)(=O)=O)OC(C)=O + [H]; 431

amino: CC(=O)CCN(C=O)CN; [CH2]CC(C)=O + NC[N]C=O; 398
H: CC(=O)CCN(C)C=O; [CH2]CC(C)=O + C[N]C=O; 397
fluoro: CC(=O)CCN(C=O)CF; [CH2]CC(C)=O + O=C[N]CF; 414
trimethylsilyl: CC(=O)CCN(C=O)C[Si](C)(C)C; [CH2]CC(C)=O + C[Si](C)(C)C[N]C=O; 365
hydroxy: CC(=O)CCN(C=O)CO; [CH2]CC(C)=O + O=C[N]CO; 407
bromo: CC(=O)CCN(C=O)CBr; [CH2]CC(C)=O + O=C[N]CBr; 417
phenoxy: CC(=O)CCN(C=O)COc1ccccc1; [CH2]CC(C)=O + O=C[N]COc1ccccc1; 407
propynyl: CC#CCN(C=O)CCC(C)=O; CC#CC[N]C=O + [CH2]CC(C)=O; 403